Computed conformers (gas phase, atoms numbered as in the SMILES, hydrogens last, ±0.004 eV)

O/N=C/[C@@H]1CN[C@@]2(OCn3nccn3)CCS[C@@H]2C1:

conformer: shape, energy above the lowest (eV)
1: H20-O1-N2-C3 179°; N2-C3-C4-C5 -118°; N6-C7-O8-C9 43°; C7-O8-C9-N10 63°; O8-C9-N10-N11 72°; C3 on C4 equatorial; O8 on C7 axial; C15 on C7 equatorial; S17 on C18 equatorial, 0.000
2: H20-O1-N2-C3 179°; N2-C3-C4-C5 -118°; N6-C7-O8-C9 78°; C7-O8-C9-N10 -75°; O8-C9-N10-N11 -80°; C3 on C4 equatorial; O8 on C7 axial; C15 on C7 equatorial; S17 on C18 equatorial; hydrogen bond N6-H···N14 2.30 Å, 0.010
3: H20-O1-N2-C3 179°; N2-C3-C4-C5 -118°; N6-C7-O8-C9 80°; C7-O8-C9-N10 -69°; O8-C9-N10-N11 99°; C3 on C4 equatorial; O8 on C7 axial; C15 on C7 equatorial; S17 on C18 equatorial, 0.010
4: H20-O1-N2-C3 -180°; N2-C3-C4-C5 119°; N6-C7-O8-C9 43°; C7-O8-C9-N10 62°; O8-C9-N10-N11 73°; C3 on C4 equatorial; O8 on C7 axial; C15 on C7 equatorial; S17 on C18 equatorial, 0.020
5: H20-O1-N2-C3 179°; N2-C3-C4-C5 -114°; N6-C7-O8-C9 59°; C7-O8-C9-N10 100°; O8-C9-N10-N11 -103°; C3 on C4 equatorial; O8 on C7 axial; C15 on C7 equatorial; S17 on C18 equatorial, 0.065

O/N=C/[C@@H]1CN[C@@]2(OCn3nccn3)CCS[C@H]2C1:

1: H20-O1-N2-C3 180°; N2-C3-C4-C5 121°; N6-C7-O8-C9 62°; C7-O8-C9-N10 -86°; O8-C9-N10-N11 99°; C3 on C4 equatorial; O8 on C7 axial; C15 on C7 equatorial; S17 on C18 axial; hydrogen bond N6-H···N11 2.28 Å, 0.000
2: H20-O1-N2-C3 -179°; N2-C3-C4-C5 118°; N6-C7-O8-C9 56°; C7-O8-C9-N10 84°; O8-C9-N10-N11 -114°; C3 on C4 equatorial; O8 on C7 axial; C15 on C7 equatorial; S17 on C18 axial, 0.057
3: H20-O1-N2-C3 180°; N2-C3-C4-C5 120°; N6-C7-O8-C9 155°; C7-O8-C9-N10 70°; O8-C9-N10-N11 -105°; C3 on C4 equatorial; O8 on C7 axial; C15 on C7 equatorial; S17 on C18 axial, 0.101
4: H20-O1-N2-C3 -179°; N2-C3-C4-C5 121°; N6-C7-O8-C9 168°; C7-O8-C9-N10 -89°; O8-C9-N10-N11 118°; C3 on C4 equatorial; O8 on C7 axial; C15 on C7 equatorial; S17 on C18 axial, 0.138
5: H20-O1-N2-C3 180°; N2-C3-C4-C5 -120°; N6-C7-O8-C9 165°; C7-O8-C9-N10 -84°; O8-C9-N10-N11 -58°; C3 on C4 equatorial; O8 on C7 axial; C15 on C7 equatorial; S17 on C18 axial, 0.150

O/N=C/[C@@H]1CN[C@]2(OCn3nccn3)CCS[C@@H]2C1:

1: H20-O1-N2-C3 180°; N2-C3-C4-C5 -131°; N6-C7-O8-C9 -39°; C7-O8-C9-N10 -63°; O8-C9-N10-N11 103°; C3 on C4 axial; O8 on C7 axial; C15 on C7 equatorial; S17 on C18 axial, 0.000
2: H20-O1-N2-C3 180°; N2-C3-C4-C5 -131°; N6-C7-O8-C9 -64°; C7-O8-C9-N10 85°; O8-C9-N10-N11 78°; C3 on C4 axial; O8 on C7 axial; C15 on C7 equatorial; S17 on C18 axial; hydrogen bond N6-H···N14 2.29 Å, 0.015
3: H20-O1-N2-C3 -179°; N2-C3-C4-C5 -24°; N6-C7-O8-C9 -62°; C7-O8-C9-N10 85°; O8-C9-N10-N11 -100°; C3 on C4 axial; O8 on C7 axial; C15 on C7 equatorial; S17 on C18 axial, 0.059
4: H20-O1-N2-C3 180°; N2-C3-C4-C5 1°; N6-C7-O8-C9 -71°; C7-O8-C9-N10 81°; O8-C9-N10-N11 -97°, 0.116
5: H20-O1-N2-C3 -180°; N2-C3-C4-C5 4°; N6-C7-O8-C9 -61°; C7-O8-C9-N10 -101°; O8-C9-N10-N11 -74°; C3 on C4 equatorial; O8 on C7 equatorial; C15 on C7 axial; S17 on C18 equatorial, 0.132

O/N=C/[C@@H]1CN[C@]2(OCn3nccn3)CCS[C@H]2C1:

1: H20-O1-N2-C3 179°; N2-C3-C4-C5 4°; N6-C7-O8-C9 -57°; C7-O8-C9-N10 -113°; O8-C9-N10-N11 91°; C3 on C4 axial; O8 on C7 axial; C15 on C7 equatorial; S17 on C18 equatorial, 0.000
2: H20-O1-N2-C3 -180°; N2-C3-C4-C5 -128°; N6-C7-O8-C9 -44°; C7-O8-C9-N10 -62°; O8-C9-N10-N11 -73°; C3 on C4 axial; O8 on C7 axial; C15 on C7 equatorial; S17 on C18 equatorial, 0.006
3: H20-O1-N2-C3 -178°; N2-C3-C4-C5 -16°; N6-C7-O8-C9 -77°; C7-O8-C9-N10 75°; O8-C9-N10-N11 80°; C3 on C4 axial; O8 on C7 axial; C15 on C7 equatorial; S17 on C18 equatorial, 0.055
4: H20-O1-N2-C3 -180°; N2-C3-C4-C5 128°; N6-C7-O8-C9 -59°; C7-O8-C9-N10 -106°; O8-C9-N10-N11 99°; C3 on C4 axial; O8 on C7 axial; C15 on C7 equatorial; S17 on C18 equatorial, 0.068
5: H20-O1-N2-C3 179°; N2-C3-C4-C5 137°; N6-C7-O8-C9 -69°; C7-O8-C9-N10 145°; O8-C9-N10-N11 -80°; C3 on C4 axial; O8 on C7 axial; C15 on C7 equatorial; S17 on C18 equatorial, 0.130

O/N=C/[C@@H]1CN[C@@H]2S[C@H](O)SC[C@H]2C1:

1: H15-O1-N2-C3 180°; N2-C3-C4-C5 2°; S8-C9-O10-H23 -61°; C3 on C4 axial; S8 on C7 equatorial; C12 on C13 equatorial; N6 on C7 equatorial; O10 on C9 equatorial; C14 on C13 equatorial, 0.000
2: H15-O1-N2-C3 179°; N2-C3-C4-C5 123°; S8-C9-O10-H23 -61°; C3 on C4 axial; S8 on C7 equatorial; C12 on C13 equatorial; N6 on C7 equatorial; O10 on C9 equatorial; C14 on C13 equatorial, 0.026
3: H15-O1-N2-C3 -180°; N2-C3-C4-C5 -121°; S8-C9-O10-H23 -61°; C3 on C4 axial; S8 on C7 equatorial; C12 on C13 equatorial; N6 on C7 equatorial; O10 on C9 equatorial; C14 on C13 equatorial, 0.072
4: H15-O1-N2-C3 -179°; N2-C3-C4-C5 -131°; S8-C9-O10-H23 27°, 0.143

O/N=C\[C@@H]1CN[C@@H]2S[C@@H](O)SC[C@@H]2C1:

1: H15-O1-N2-C3 -180°; N2-C3-C4-C5 62°; S8-C9-O10-H23 69°, 0.000
2: H15-O1-N2-C3 178°; N2-C3-C4-C5 -153°; S8-C9-O10-H23 59°, 0.049
3: H15-O1-N2-C3 179°; N2-C3-C4-C5 -156°; S8-C9-O10-H23 -55°, 0.080
4: H15-O1-N2-C3 178°; N2-C3-C4-C5 -152°; S8-C9-O10-H23 76°, 0.108
5: H15-O1-N2-C3 -179°; N2-C3-C4-C5 61°; S8-C9-O10-H23 59°, 0.136